Effects of one substituent (calculated, gas phase, 298.15 K, from a machine-learned potential, ±0.5 kcal/mol):

Bond dissociation enthalpy:

substituent: molecule | product | bond dissociation enthalpy (kcal/mol)
carbamoyl: NC(=O)CNS(=O)(=O)c1cccc(O)c1 | NC(=O)CNS(=O)(=O)c1[c]c(O)ccc1 + [H] | 114.9
chloro: O=S(=O)(NCCl)c1cccc(O)c1 | O=S(=O)(NCCl)c1[c]c(O)ccc1 + [H] | 115.0
mercapto: O=S(=O)(NCS)c1cccc(O)c1 | O=S(=O)(NCS)c1[c]c(O)ccc1 + [H] | 115.1
cyano: N#CCNS(=O)(=O)c1cccc(O)c1 | N#CCNS(=O)(=O)c1[c]c(O)ccc1 + [H] | 113.5
formyl: O=CCNS(=O)(=O)c1cccc(O)c1 | O=CCNS(=O)(=O)c1[c]c(O)ccc1 + [H] | 114.7
acetamido: CC(=O)NCNS(=O)(=O)c1cccc(O)c1 | CC(=O)NCNS(=O)(=O)c1[c]c(O)ccc1 + [H] | 116.1
methoxycarbonyl: COC(=O)CNS(=O)(=O)c1cccc(O)c1 | COC(=O)CNS(=O)(=O)c1[c]c(O)ccc1 + [H] | 115.0
acetoxy: CC(=O)OCNS(=O)(=O)c1cccc(O)c1 | CC(=O)OCNS(=O)(=O)c1[c]c(O)ccc1 + [H] | 115.7
methylthio: CSCNS(=O)(=O)c1cccc(O)c1 | CSCNS(=O)(=O)c1[c]c(O)ccc1 + [H] | 115.1
methyl: CCNS(=O)(=O)c1cccc(O)c1 | CCNS(=O)(=O)c1[c]c(O)ccc1 + [H] | 115.1
amino: NCNS(=O)(=O)c1cccc(O)c1 | NCNS(=O)(=O)c1[c]c(O)ccc1 + [H] | 115.1
hydroxy: O=S(=O)(NCO)c1cccc(O)c1 | O=S(=O)(NCO)c1[c]c(O)ccc1 + [H] | 115.4

ethynyl: C#Cc1cncc(C(C)(C)C)c1 | C#Cc1[c]c(C(C)(C)C)cnc1 + [H] | 112.1
methylthio: CSc1cncc(C(C)(C)C)c1 | CSc1[c]c(C(C)(C)C)cnc1 + [H] | 109.6
tert-butyl: CC(C)(C)c1cncc(C(C)(C)C)c1 | CC(C)(C)c1[c]c(C(C)(C)C)cnc1 + [H] | 109.4
methylsulfonyl: CC(C)(C)c1cncc(S(C)(=O)=O)c1 | CC(C)(C)c1[c]c(S(C)(=O)=O)cnc1 + [H] | 112.6
vinyl: C=Cc1cncc(C(C)(C)C)c1 | C=Cc1[c]c(C(C)(C)C)cnc1 + [H] | 110.3
fluoro: CC(C)(C)c1cncc(F)c1 | CC(C)(C)c1[c]c(F)cnc1 + [H] | 113.5
H: 3-tert-butylpyridine (CC(C)(C)c1cccnc1) | CC(C)(C)c1[c]ccnc1 + [H] | 110.7
methoxy: COc1cncc(C(C)(C)C)c1 | COc1[c]c(C(C)(C)C)cnc1 + [H] | 110.9
isopropyl: CC(C)c1cncc(C(C)(C)C)c1 | CC(C)c1[c]c(C(C)(C)C)cnc1 + [H] | 110.0
formyl: CC(C)(C)c1cncc(C=O)c1 | CC(C)(C)c1[c]c(C=O)cnc1 + [H] | 112.3
methoxycarbonyl: COC(=O)c1cncc(C(C)(C)C)c1 | COC(=O)c1[c]c(C(C)(C)C)cnc1 + [H] | 112.2
cyano: CC(C)(C)c1cncc(C#N)c1 | CC(C)(C)c1[c]c(C#N)cnc1 + [H] | 112.7

Deprotonation enthalpy:

substituent: molecule | product | deprotonation enthalpy (kcal/mol)
carboxy: O=C(O)C1CCN(Cl)C(=O)C1 | O=C(O)[C-]1CCN(Cl)C(=O)C1 | 354.1
carbamoyl: NC(=O)C1CCN(Cl)C(=O)C1 | NC(=O)[C-]1CCN(Cl)C(=O)C1 | 361.6
cyano: N#CC1CCN(Cl)C(=O)C1 | N#C[C-]1CCN(Cl)C(=O)C1 | 358.8
nitro: O=C1CC([N+](=O)[O-])CCN1Cl | O=C1C[C-]([N+](=O)[O-])CCN1Cl | 343.7
methoxycarbonyl: COC(=O)C1CCN(Cl)C(=O)C1 | COC(=O)[C-]1CCN(Cl)C(=O)C1 | 357.3
acetyl: CC(=O)C1CCN(Cl)C(=O)C1 | CC(=O)[C-]1CCN(Cl)C(=O)C1 | 353.6
methylsulfonyl: CS(=O)(=O)C1CCN(Cl)C(=O)C1 | CS(=O)(=O)[C-]1CCN(Cl)C(=O)C1 | 355.5
formyl: O=CC1CCN(Cl)C(=O)C1 | O=C[C-]1CCN(Cl)C(=O)C1 | 348.9